# Calculated reaction enthalpies from bond strengths (isolated molecules, 298.15 K, bond dissociation enthalpies in kJ/mol, ±2 kJ/mol)

CSCNC(=O)C(N)[N+](=O)[O-] + F (hydrogen fluoride) -> NF + CSCNC(=O)C[N+](=O)[O-]
Broken: N-C in CSCNC(=O)C(N)[N+](=O)[O-] 364.2, F-H in F (hydrogen fluoride) 570.3
Formed: N-F in NF 291.8, C-H in CSCNC(=O)C[N+](=O)[O-] 401.8
ΔH = 934.5 - 693.6 = 240.9 kJ/mol

Cc1ccc(CNC(=O)C(N)S(C)=O)cc1 + F (hydrogen fluoride) -> Cc1ccc(F)cc1 + CNC(=O)C(N)S(C)=O
Broken: C-C in Cc1ccc(CNC(=O)C(N)S(C)=O)cc1 408.6, F-H in F (hydrogen fluoride) 570.3
Formed: C-F in Cc1ccc(F)cc1 529.7, C-H in CNC(=O)C(N)S(C)=O 391.4
ΔH = 978.9 - 921.1 = 57.8 kJ/mol

N#CC(N)C(=O)NCBr + CCl (chloromethane) -> C (methane) + N#CC(N)C(=O)NC(Cl)Br
Broken: H-C in N#CC(N)C(=O)NCBr 400.1, C-Cl in CCl (chloromethane) 349.7
Formed: H-C in C (methane) 438.0, C-Cl in N#CC(N)C(=O)NC(Cl)Br 314.8
ΔH = 749.8 - 752.8 = -3.0 kJ/mol